**Electron affinities of radicals (calculated, gas phase, 298.15 K, ±0.02 eV)**

| radical | anion | electron affinity (eV) |
| --- | --- | --- |
| CC(=O)[CH]C(O)CC=O | CC(=O)[CH-]C(O)CC=O | 2.496 |
| CC(=O)CC(O)[CH]C=O | CC(=O)CC(O)[CH-]C=O | 2.542 |
| [CH2]C(=O)CC(O)CC=O | [CH2-]C(=O)CC(O)CC=O | 2.593 |
| CC(=O)CC([O])CC=O | CC(=O)CC([O-])CC=O | 2.837 |
| O=CCC(=O)[CH]C(O)c1ccc([N+](=O)[O-])cc1 | O=CCC(=O)[CH-]C(O)c1ccc([N+](=O)[O-])cc1 | 3.159 |
| [O]C(CC(=O)CC=O)c1ccc([N+](=O)[O-])cc1 | O=CCC(=O)CC([O-])c1ccc([N+](=O)[O-])cc1 | 3.544 |
| O=C[CH]C(=O)CC(O)c1ccc([N+](=O)[O-])cc1 | O=C[CH-]C(=O)CC(O)c1ccc([N+](=O)[O-])cc1 | 3.727 |